Dissociation curves, computed (gas phase, molecules kept rigid in the shapes that they have in contact, zero with the same shapes far apart, from a machine-learned potential, ±0.004 eV):

[SiH3]OCS and CO (methanol), S···O

distance (Å),energy (eV)
2.96,-0.144
3.16,-0.254
3.36,-0.280
3.56,-0.264
3.76,-0.231
4.06,-0.175
4.36,-0.127
4.86,-0.072
5.36,-0.041
6.36,-0.014
7.36,-0.006
9.36,-0.002

C#CC[C@@H]1CO1 and O (water), O···H

distance (Å),energy (eV)
1.53,-0.077
1.73,-0.252
1.93,-0.289
2.13,-0.270
2.33,-0.231
2.63,-0.171
2.93,-0.123
3.43,-0.071
3.93,-0.042
4.93,-0.017
5.93,-0.008
7.93,-0.003

CCO (ethanol) and CP (methylphosphine), H···P

distance (Å),energy (eV)
2.25,-0.088
2.45,-0.162
2.65,-0.178
2.85,-0.169
3.05,-0.149
3.35,-0.116
3.65,-0.088
4.15,-0.055
4.65,-0.035
5.65,-0.016
6.65,-0.007
8.65,-0.003

Brc1ccon1 and CCO (ethanol), C···O

distance (Å),energy (eV)
2.66,-0.085
2.86,-0.162
3.06,-0.179
3.26,-0.170
3.46,-0.151
3.76,-0.120
4.06,-0.094
4.56,-0.063
5.06,-0.044
6.06,-0.023
7.06,-0.014
9.06,-0.007

CCCC (butane) and CSSC (dimethyl disulfide), C···S

distance (Å),energy (eV)
3.41,-0.058
3.61,-0.117
3.81,-0.131
4.01,-0.123
4.21,-0.108
4.51,-0.082
4.81,-0.060
5.31,-0.035
5.81,-0.021
6.81,-0.009
7.81,-0.004
9.81,-0.001

C#CCN=C=S and Cc1ccccc1 (toluene), S···C

distance (Å),energy (eV)
3.61,-0.195
3.81,-0.270
4.01,-0.288
4.21,-0.276
4.41,-0.251
4.71,-0.208
5.01,-0.166
5.51,-0.112
6.01,-0.073
7.01,-0.032
8.01,-0.015
10.01,-0.005